Computed positions (Å), relaxed molecules. Atoms in the order of the SMILES, hydrogens last

C=C(CO/C=C\C(F)F)C(C)=O

atom,x (Å),y (Å),z (Å)
C1,1.325,-0.023,-0.452
C2,0.584,-1.078,-0.105
C3,-0.649,-0.975,0.751
O4,-0.966,0.368,1.086
C5,-1.610,1.057,0.115
C6,-1.767,2.379,0.161
C7,-1.218,3.215,1.254
F8,-0.248,4.049,0.771
F9,-2.189,4.022,1.766
C10,0.919,-2.466,-0.528
C11,2.138,-2.715,-1.377
O12,0.196,-3.380,-0.174
H13,2.207,-0.135,-1.064
H14,1.067,0.975,-0.129
H15,-0.498,-1.499,1.690
H16,-1.494,-1.451,0.248
H17,-2.007,0.463,-0.701
H18,-2.314,2.878,-0.624
H19,-0.788,2.639,2.069
H20,2.217,-3.780,-1.564
H21,2.058,-2.180,-2.323
H22,3.037,-2.362,-0.871

Bonds of each atom but hydrogen, with their lengths:
C1: C2 1.335, H13 1.079, H14 1.080
C2: C1 1.335, C3 1.505, C10 1.489
C3: C2 1.505, O4 1.420, H15 1.086, H16 1.093
O4: C3 1.420, C5 1.354
C5: O4 1.354, C6 1.332, H17 1.085
C6: C5 1.332, C7 1.482, H18 1.079
C7: C6 1.482, F8 1.367, F9 1.362, H19 1.087
F8: C7 1.367
F9: C7 1.362
C10: C2 1.489, C11 1.506, O12 1.218
C11: C10 1.506, H20 1.084, H21 1.090, H22 1.090
O12: C10 1.218

O=C(CS)NCc1ccc(C(F)(F)F)cc1

atom,x (Å),y (Å),z (Å)
O1,1.382,-1.586,-2.449
C2,0.238,-1.202,-2.629
C3,-0.142,-0.584,-3.966
S4,-1.660,0.399,-4.043
N5,-0.749,-1.329,-1.716
C6,-0.500,-1.883,-0.399
C7,-0.167,-0.822,0.620
C8,-1.057,-0.509,1.641
C9,-0.759,0.491,2.562
C10,0.441,1.178,2.458
C11,0.778,2.283,3.413
F12,2.023,2.159,3.892
F13,0.716,3.484,2.818
F14,-0.049,2.321,4.461
C15,1.345,0.871,1.442
C16,1.043,-0.126,0.529
H17,-0.285,-1.400,-4.673
H18,0.708,-0.004,-4.311
H19,-1.204,1.443,-3.342
H20,-1.627,-0.878,-1.916
H21,0.330,-2.579,-0.502
H22,-1.382,-2.439,-0.085
H23,-1.992,-1.048,1.721
H24,-1.453,0.729,3.354
H25,2.282,1.406,1.377
H26,1.740,-0.377,-0.259

Bonds of each atom but hydrogen, with their lengths:
O1: C2 1.220
C2: O1 1.220, C3 1.521, N5 1.351
C3: C2 1.521, S4 1.810, H17 1.089, H18 1.085
S4: C3 1.810, H19 1.338
N5: C2 1.351, C6 1.450, H20 1.007
C6: N5 1.450, C7 1.508, H21 1.088, H22 1.089
C7: C6 1.508, C8 1.390, C16 1.399
C8: C7 1.390, C9 1.392, H23 1.082
C9: C8 1.392, C10 1.387, H24 1.080
C10: C9 1.387, C11 1.499, C15 1.394
C11: C10 1.499, F12 1.340, F13 1.342, F14 1.336
F12: C11 1.340
F13: C11 1.342
F14: C11 1.336
C15: C10 1.394, C16 1.385, H25 1.081
C16: C7 1.399, C15 1.385, H26 1.082

COC[C@@H]1CC[C@@H](CCl)C1=O

atom,x (Å),y (Å),z (Å)
C1,-2.106,1.228,-2.484
O2,-1.381,0.546,-1.486
C3,-0.103,0.162,-1.942
C4,0.652,-0.416,-0.766
C5,-0.010,-1.593,-0.046
C6,0.443,-1.450,1.413
C7,0.389,0.056,1.657
C8,1.204,0.601,2.803
Cl9,0.584,0.008,4.373
C10,0.835,0.639,0.323
O11,1.287,1.745,0.153
H12,-1.590,2.145,-2.783
H13,-2.248,0.600,-3.368
H14,-3.075,1.482,-2.066
H15,-0.193,-0.574,-2.750
H16,0.439,1.034,-2.325
H17,1.657,-0.688,-1.102
H18,0.260,-2.554,-0.477
H19,-1.093,-1.485,-0.105
H20,-0.172,-2.013,2.111
H21,1.475,-1.795,1.524
H22,-0.657,0.361,1.776
H23,1.166,1.685,2.828
H24,2.240,0.281,2.737

Bonds of each atom but hydrogen, with their lengths:
C1: O2 1.410, H12 1.094, H13 1.094, H14 1.085
O2: C1 1.410, C3 1.410
C3: O2 1.410, C4 1.512, H15 1.097, H16 1.096
C4: C3 1.512, C5 1.530, C10 1.527, H17 1.094
C5: C4 1.530, C6 1.534, H18 1.087, H19 1.090
C6: C5 1.534, C7 1.527, H20 1.087, H21 1.094
C7: C6 1.527, C8 1.508, C10 1.523, H22 1.096
C8: C7 1.508, Cl9 1.789, H23 1.085, H24 1.086
Cl9: C8 1.789
C10: C4 1.527, C7 1.523, O11 1.207
O11: C10 1.207

C#CC[C@@H]1COC(=O)[C@@H]1C=C

atom,x (Å),y (Å),z (Å)
C1,1.521,-0.271,3.152
C2,1.380,0.312,2.106
C3,1.192,0.976,0.819
C4,0.968,-0.021,-0.312
C5,0.732,0.652,-1.659
O6,0.068,-0.332,-2.462
C7,-0.533,-1.257,-1.668
O8,-1.160,-2.168,-2.117
C9,-0.278,-0.916,-0.208
C10,-1.463,-0.217,0.403
C11,-2.554,0.176,-0.254
H12,1.653,-0.772,4.078
H13,0.341,1.656,0.884
H14,2.070,1.584,0.595
H15,1.843,-0.668,-0.392
H16,0.081,1.522,-1.559
H17,1.647,0.938,-2.172
H18,-0.077,-1.833,0.343
H19,-1.384,-0.030,1.468
H20,-2.688,-0.010,-1.311
H21,-3.358,0.678,0.266

Bonds of each atom but hydrogen, with their lengths:
C1: C2 1.206, H12 1.061
C2: C1 1.206, C3 1.460
C3: C2 1.460, C4 1.524, H13 1.091, H14 1.091
C4: C3 1.524, C5 1.524, C9 1.538, H15 1.091
C5: C4 1.524, O6 1.433, H16 1.091, H17 1.087
O6: C5 1.433, C7 1.359
C7: O6 1.359, O8 1.194, C9 1.521
O8: C7 1.194
C9: C4 1.538, C7 1.521, C10 1.505, H18 1.089
C10: C9 1.505, C11 1.333, H19 1.084
C11: C10 1.333, H20 1.082, H21 1.081

N#CC/C=C/OCC(N)=O

atom,x (Å),y (Å),z (Å)
N1,-1.358,-0.395,-4.099
C2,-0.998,-1.091,-3.251
C3,-0.538,-1.948,-2.158
C4,-0.193,-1.187,-0.906
C5,-0.285,0.142,-0.816
O6,0.005,0.906,0.264
C7,0.451,0.218,1.417
C8,0.738,1.191,2.544
N9,0.539,2.495,2.261
O10,1.125,0.767,3.614
H11,0.329,-2.507,-2.515
H12,-1.319,-2.682,-1.955
H13,0.140,-1.789,-0.074
H14,-0.618,0.753,-1.643
H15,-0.306,-0.485,1.767
H16,1.370,-0.333,1.209
H17,0.207,2.775,1.358
H18,0.713,3.171,2.980

Bonds of each atom but hydrogen, with their lengths:
N1: C2 1.155
C2: N1 1.155, C3 1.463
C3: C2 1.463, C4 1.505, H11 1.092, H12 1.091
C4: C3 1.505, C5 1.335, H13 1.080
C5: C4 1.335, O6 1.354, H14 1.081
O6: C5 1.354, C7 1.415
C7: O6 1.415, C8 1.516, H15 1.091, H16 1.092
C8: C7 1.516, N9 1.349, O10 1.214
N9: C8 1.349, H17 1.002, H18 1.002
O10: C8 1.214

CN(CCl)C(=O)CS

atom,x (Å),y (Å),z (Å)
C1,0.567,0.611,-1.889
N2,0.094,0.320,-0.546
C3,-0.949,1.129,-0.047
Cl4,-2.595,0.604,-0.624
C5,0.467,-0.861,0.051
O6,1.311,-1.590,-0.433
C7,-0.184,-1.228,1.369
S8,0.538,-0.315,2.764
H9,-0.252,0.517,-2.602
H10,0.962,1.624,-1.928
H11,1.348,-0.097,-2.137
H12,-0.833,2.145,-0.409
H13,-0.990,1.123,1.034
H14,-0.033,-2.293,1.507
H15,-1.252,-1.016,1.384
H16,1.802,-0.673,2.510

Bonds of each atom but hydrogen, with their lengths:
C1: N2 1.453, H9 1.090, H10 1.088, H11 1.083
N2: C1 1.453, C3 1.411, C5 1.375
C3: N2 1.411, Cl4 1.822, H12 1.085, H13 1.082
Cl4: C3 1.822
C5: N2 1.375, O6 1.216, C7 1.515
O6: C5 1.216
C7: C5 1.515, S8 1.817, H14 1.084, H15 1.089
S8: C7 1.817, H16 1.338